Enthalpies of homolysis, calculated (gas phase, 298.15 K, ±0.03 eV)

**CC(=O)COc1cccc(OC(C)=O)c1**

bond,radicals formed,enthalpy of homolysis (eV)
C-O,[CH2]C(C)=O + CC(=O)Oc1cccc([O])c1,2.605
C-O,CC(=O)COc1cccc([O])c1 + C[C]=O (acetyl radical),3.283
C-C,C[C]=O (acetyl radical) + [CH2]Oc1cccc(OC(C)=O)c1,3.475
C-C,[CH3] (methyl radical) + CC(=O)Oc1cccc(OC[C]=O)c1,3.751
C-H,CC(=O)[CH]Oc1cccc(OC(C)=O)c1 + [H] (hydrogen atom),3.769
C-C,CC(=O)COc1cccc(O[C]=O)c1 + [CH3] (methyl radical),4.043
C-H,[CH2]C(=O)COc1cccc(OC(C)=O)c1 + [H] (hydrogen atom),4.171
C-H,[CH2]C(=O)Oc1cccc(OCC(C)=O)c1 + [H] (hydrogen atom),4.273
C-O,CC(=O)COc1c[c]ccc1 + CC([O])=O,4.333
C-O,CC(=O)C[O] + CC(=O)Oc1c[c]ccc1,4.392
C-H,CC(=O)COc1[c]c(OC(C)=O)ccc1 + [H] (hydrogen atom),4.899
C-H,CC(=O)COc1c[c]cc(OC(C)=O)c1 + [H] (hydrogen atom),4.903
C-H,CC(=O)COc1[c]ccc(OC(C)=O)c1 + [H] (hydrogen atom),4.926
C-H,CC(=O)COc1cc[c]c(OC(C)=O)c1 + [H] (hydrogen atom),4.982

**CC(=O)COc1cccc(S)c1**

bond,radicals formed,enthalpy of homolysis (eV)
C-O,[CH2]C(C)=O + [O]c1cccc(S)c1,2.604
C-C,C[C]=O (acetyl radical) + [CH2]Oc1cccc(S)c1,3.482
S-H,CC(=O)COc1cccc([S])c1 + [H] (hydrogen atom),3.502
C-C,[CH3] (methyl radical) + O=[C]COc1cccc(S)c1,3.737
C-H,CC(=O)[CH]Oc1cccc(S)c1 + [H] (hydrogen atom),3.763
C-S,CC(=O)COc1c[c]ccc1 + [SH] (sulfanyl radical),3.805
C-H,[CH2]C(=O)COc1cccc(S)c1 + [H] (hydrogen atom),4.163
C-O,CC(=O)C[O] + Sc1c[c]ccc1,4.382
C-H,CC(=O)COc1c[c]cc(S)c1 + [H] (hydrogen atom),4.885
C-H,CC(=O)COc1[c]c(S)ccc1 + [H] (hydrogen atom),4.892
C-H,CC(=O)COc1[c]ccc(S)c1 + [H] (hydrogen atom),4.923
C-H,CC(=O)COc1cc[c]c(S)c1 + [H] (hydrogen atom),4.942

**CC(=O)COc1cccc([N+](=O)[O-])c1**

bond,radicals formed,enthalpy of homolysis (eV)
C-O,[CH2]C(C)=O + [O]c1cccc([N+](=O)[O-])c1,2.687
C-N,CC(=O)COc1c[c]ccc1 + O=[N+][O-],3.157
C-C,C[C]=O (acetyl radical) + [CH2]Oc1cccc([N+](=O)[O-])c1,3.464
C-C,[CH3] (methyl radical) + O=[C]COc1cccc([N+](=O)[O-])c1,3.715
C-H,CC(=O)[CH]Oc1cccc([N+](=O)[O-])c1 + [H] (hydrogen atom),3.794
C-H,[CH2]C(=O)COc1cccc([N+](=O)[O-])c1 + [H] (hydrogen atom),4.154
C-O,CC(=O)C[O] + O=[N+]([O-])c1c[c]ccc1,4.383
C-H,CC(=O)COc1[c]ccc([N+](=O)[O-])c1 + [H] (hydrogen atom),4.919
C-H,CC(=O)COc1c[c]cc([N+](=O)[O-])c1 + [H] (hydrogen atom),4.921
C-H,CC(=O)COc1[c]c([N+](=O)[O-])ccc1 + [H] (hydrogen atom),4.996
C-H,CC(=O)COc1cc[c]c([N+](=O)[O-])c1 + [H] (hydrogen atom),5.055

**CC(=O)NCOc1cccc(C#N)c1**

bond,radicals formed,enthalpy of homolysis (eV)
C-O,[CH2]NC(C)=O + N#Cc1cccc([O])c1,2.879
C-C,[CH3] (methyl radical) + N#Cc1cccc(OCN[C]=O)c1,3.898
C-H,CC(=O)N[CH]Oc1cccc(C#N)c1 + [H] (hydrogen atom),4.173
C-N,CC([NH])=O + [CH2]Oc1cccc(C#N)c1,4.221
C-N,C[C]=O (acetyl radical) + N#Cc1cccc(OC[NH])c1,4.233
C-H,[CH2]C(=O)NCOc1cccc(C#N)c1 + [H] (hydrogen atom),4.274
C-O,CC(=O)NC[O] + N#Cc1c[c]ccc1,4.461
N-H,CC(=O)[N]COc1cccc(C#N)c1 + [H] (hydrogen atom),4.743
C-H,CC(=O)NCOc1c[c]cc(C#N)c1 + [H] (hydrogen atom),4.911
C-H,CC(=O)NCOc1[c]ccc(C#N)c1 + [H] (hydrogen atom),4.945
C-H,CC(=O)NCOc1cc[c]c(C#N)c1 + [H] (hydrogen atom),5.004
C-H,CC(=O)NCOc1[c]c(C#N)ccc1 + [H] (hydrogen atom),5.049
C-C,CC(=O)NCOc1c[c]ccc1 + [C]#N,5.799

**CC(=O)NCOc1cccc(C(=O)O)c1**

bond,radicals formed,enthalpy of homolysis (eV)
C-O,[CH2]NC(C)=O + [O]c1cccc(C(=O)O)c1,2.814
C-C,[CH3] (methyl radical) + O=[C]NCOc1cccc(C(=O)O)c1,3.882
C-H,CC(=O)N[CH]Oc1cccc(C(=O)O)c1 + [H] (hydrogen atom),4.154
C-N,CC([NH])=O + [CH2]Oc1cccc(C(=O)O)c1,4.194
C-N,C[C]=O (acetyl radical) + [NH]COc1cccc(C(=O)O)c1,4.197
C-H,[CH2]C(=O)NCOc1cccc(C(=O)O)c1 + [H] (hydrogen atom),4.315
C-O,CC(=O)NC[O] + O=C(O)c1c[c]ccc1,4.434
C-C,CC(=O)NCOc1c[c]ccc1 + O=[C]O,4.623
O-H,CC(=O)NCOc1cccc(C([O])=O)c1 + [H] (hydrogen atom),4.736
N-H,CC(=O)[N]COc1cccc(C(=O)O)c1 + [H] (hydrogen atom),4.737
C-O,CC(=O)NCOc1cccc([C]=O)c1 + [OH] (hydroxyl radical),4.748
C-H,CC(=O)NCOc1c[c]cc(C(=O)O)c1 + [H] (hydrogen atom),4.896
C-H,CC(=O)NCOc1[c]c(C(=O)O)ccc1 + [H] (hydrogen atom),4.917
C-H,CC(=O)NCOc1[c]ccc(C(=O)O)c1 + [H] (hydrogen atom),4.935
C-H,CC(=O)NCOc1cc[c]c(C(=O)O)c1 + [H] (hydrogen atom),4.975

**CC(=O)NCOc1cccc(C(C)=O)c1**

bond,radicals formed,enthalpy of homolysis (eV)
C-O,[CH2]NC(C)=O + CC(=O)c1cccc([O])c1,2.830
C-C,CC(=O)NCOc1cccc([C]=O)c1 + [CH3] (methyl radical),3.733
C-C,[CH3] (methyl radical) + CC(=O)c1cccc(OCN[C]=O)c1,3.897
C-H,[CH2]C(=O)c1cccc(OCNC(C)=O)c1 + [H] (hydrogen atom),4.162
C-H,CC(=O)N[CH]Oc1cccc(C(C)=O)c1 + [H] (hydrogen atom),4.199
C-N,C[C]=O (acetyl radical) + CC(=O)c1cccc(OC[NH])c1,4.228
C-N,CC([NH])=O + [CH2]Oc1cccc(C(C)=O)c1,4.235
C-H,[CH2]C(=O)NCOc1cccc(C(C)=O)c1 + [H] (hydrogen atom),4.274
C-C,CC(=O)NCOc1c[c]ccc1 + C[C]=O (acetyl radical),4.283
C-O,CC(=O)NC[O] + CC(=O)c1c[c]ccc1,4.474
N-H,CC(=O)[N]COc1cccc(C(C)=O)c1 + [H] (hydrogen atom),4.752
C-H,CC(=O)NCOc1[c]c(C(C)=O)ccc1 + [H] (hydrogen atom),4.880
C-H,CC(=O)NCOc1c[c]cc(C(C)=O)c1 + [H] (hydrogen atom),4.880
C-H,CC(=O)NCOc1cc[c]c(C(C)=O)c1 + [H] (hydrogen atom),4.964
C-H,CC(=O)NCOc1[c]ccc(C(C)=O)c1 + [H] (hydrogen atom),4.969